## Deprotonation enthalpies of Nc1ccc(O)nc1, computed (isolated molecules, 298.15 K, ±0.02 eV)

ion formed: atom; deprotonation enthalpy (eV)
Nc1ccc([O-])nc1: O; 15.255
[NH-]c1ccc(O)nc1: N; 15.810